Reaction enthalpies from bond strengths, calculated (gas phase, 298.15 K, bond dissociation enthalpies in kJ/mol, from a machine-learned potential, ±2 kJ/mol)

CC(C)(C)c1nncs1 + hydrogen bromide, Br -> bromomethane, CBr + CC(C)c1nncs1
Broken: C-C in CC(C)(C)c1nncs1 314.8, Br-H in hydrogen bromide, Br 364.7
Formed: C-Br in bromomethane, CBr 293.5, C-H in CC(C)c1nncs1 355.7
ΔH = 679.5 - 649.2 = 30.3 kJ/mol